Conformers of OB(O)[C@H]1C[C@@H]1/C=C/C1CCC1 (calculated, isolated molecules, atoms numbered as in the SMILES, hydrogens last, machine-learned potential, ±0.1 kcal/mol):

conformer: shape | relative energy (kcal/mol)
- 1: H13-O1-B2-O3 0°; O1-B2-O3-H14 -179°; O1-B2-C4-C5 -27°; C5-C6-C7-C8 148°; C7-C8-C9-C10 -129° | 0.00
- 2: H13-O1-B2-O3 -179°; O1-B2-O3-H14 0°; O1-B2-C4-C5 -29°; C5-C6-C7-C8 149°; C7-C8-C9-C10 -128° | 1.16
- 3: H13-O1-B2-O3 0°; O1-B2-O3-H14 180°; O1-B2-C4-C5 -34°; C5-C6-C7-C8 21°; C7-C8-C9-C10 127° | 1.23